## Bonds broken and formed, calculated (isolated molecules, 298.15 K, bond dissociation enthalpies in kcal/mol, machine-learned potential, ±0.5 kcal/mol)

O=[N+]([O-])CNS(=O)(=O)CF + C (methane) → CS(=O)(=O)CF + NC[N+](=O)[O-]; broken S-N in O=[N+]([O-])CNS(=O)(=O)CF 74.6, C-H in C (methane) 104.7; formed S-C in CS(=O)(=O)CF 73.1, N-H in NC[N+](=O)[O-] 101.5; ΔH 179.3 - 174.6 = 4.7 kcal/mol

NCCSc1cnns1 + [H][H] (hydrogen) → CN (methylamine) + CSc1cnns1; broken C-C in NCCSc1cnns1 77.3, H-H in [H][H] (hydrogen) 104.1; formed C-H in CN (methylamine) 92.7, C-H in CSc1cnns1 95.2; ΔH 181.4 - 187.9 = -6.5 kcal/mol

C=CC=CC(=O)c1ccco1 + OO (hydrogen peroxide) → C=CO (vinyl alcohol) + O=C(C=CO)c1ccco1; broken C-C in C=CC=CC(=O)c1ccco1 118.3, O-O in OO (hydrogen peroxide) 50.1; formed C-O in C=CO (vinyl alcohol) 109.7, C-O in O=C(C=CO)c1ccco1 121.5; ΔH 168.4 - 231.2 = -62.8 kcal/mol